## Geometry (computed, gas phase, Å, at the energy minimum)

37
C11H21NO2S2
C 0.109 1.694 -0.218
C -1.814 2.461 -1.644
H 0.692 -3.841 2.781
O -0.357 -1.392 3.222
H 0.531 1.780 -2.971
H 1.357 -0.791 -3.337
H -1.274 3.358 -1.964
H 2.136 -0.200 -0.380
H 1.649 1.190 1.209
C 0.541 -0.520 2.644
H -0.196 -4.138 1.281
H -1.546 2.891 0.460
H 0.303 2.125 1.890
H -1.600 -2.935 2.932
C 0.251 -3.362 1.906
C 1.330 -2.637 1.119
C 0.566 1.330 1.182
C 0.420 0.560 -1.212
H 0.831 0.192 3.420
H 2.138 -3.308 0.834
H -1.960 1.222 0.109
C -1.538 1.325 -2.619
H -1.329 -1.952 1.485
H -2.129 0.449 -2.337
C -1.370 2.073 -0.241
S 2.103 -1.342 2.125
N 1.832 0.190 -1.265
H -1.837 1.600 -3.632
H -0.135 -0.327 -0.899
H -2.876 2.710 -1.653
C -0.846 -2.413 2.349
O -0.080 0.125 1.571
H 0.919 -2.196 0.210
H 0.695 2.572 -0.521
C -0.064 0.934 -2.613
S 0.144 -0.443 -3.785
H 2.402 1.012 -1.436
SMILES: N[C@H]1[C@H](CO[C@H]2OCCCS2)CCC[C@@H]1S